Binding of pairs of molecules (calculated, isolated molecules, best geometry found, against the relaxed molecules far apart, ±0.1 kcal/mol):

pair: binding energy (kcal/mol)
O=COCCBr with Clc1ccccc1: 4.6
[NH4+] with CS(C)=O: 35.6
NC(=O)[C@@H]1CS1 with O: 9.9
CCC1=CC1 with CF: 2.4